## Tautomers (computed, gas phase, 298.15 K, ±1.9 kJ/mol)

| tautomer A | tautomer B | ΔH (A to B) (kJ/mol) | ΔG (A to B) (kJ/mol) | B at equilibrium (%) |
| --- | --- | --- | --- | --- |
| C=C(O)OCCCCOC | COCCCCOC(C)=O | -109 | -111 | >99 |